Bond strengths, calculated (isolated molecules, 298.15 K, ±2 kJ/mol)

C[Si](C)(C)c1ccc(OC(F)(F)F)cc1:

| bond | radicals formed | bond dissociation enthalpy (kJ/mol) |
| --- | --- | --- |
| C-O | C[Si](C)(C)c1ccc([O])cc1 + F[C](F)F | 340 |
| C-Si | methyl radical ([CH3]) + C[Si](C)c1ccc(OC(F)(F)F)cc1 | 383 |
| C-H | [CH2][Si](C)(C)c1ccc(OC(F)(F)F)cc1 + hydrogen atom ([H]) | 424 |
| C-Si | C[Si](C)C + FC(F)(F)Oc1cc[c]cc1 | 434 |
| C-O | C[Si](C)(C)c1cc[c]cc1 + [O]C(F)(F)F | 462 |
| C-H | C[Si](C)(C)c1[c]cc(OC(F)(F)F)cc1 + hydrogen atom ([H]) | 464 |
| C-H | C[Si](C)(C)c1c[c]c(OC(F)(F)F)cc1 + hydrogen atom ([H]) | 475 |
| C-F | C[Si](C)(C)c1ccc(O[C](F)F)cc1 + fluorine atom ([F]) | 531 |

2-(4-methylphenyl)thiophene (Cc1ccc(-c2cccs2)cc1):

| bond | radicals formed | bond dissociation enthalpy (kJ/mol) |
| --- | --- | --- |
| C-H | [CH2]c1ccc(-c2cccs2)cc1 + hydrogen atom ([H]) | 369 |
| C-C | methyl radical ([CH3]) + [c]1ccc(-c2cccs2)cc1 | 434 |
| C-H | Cc1c[c]c(-c2cccs2)cc1 + hydrogen atom ([H]) | 471 |
| C-H | Cc1[c]cc(-c2cccs2)cc1 + hydrogen atom ([H]) | 471 |
| C-H | Cc1ccc(-c2[c]ccs2)cc1 + hydrogen atom ([H]) | 481 |
| C-H | Cc1ccc(-c2c[c]cs2)cc1 + hydrogen atom ([H]) | 482 |
| C-H | Cc1ccc(-c2cc[c]s2)cc1 + hydrogen atom ([H]) | 492 |
| C-C | Cc1cc[c]cc1 + [c]1cccs1 | 518 |

Cc1ccc(C#N)cc1:

| bond | radicals formed | bond dissociation enthalpy (kJ/mol) |
| --- | --- | --- |
| C-H | [CH2]c1ccc(C#N)cc1 + hydrogen atom ([H]) | 373 |
| C-C | methyl radical ([CH3]) + N#Cc1cc[c]cc1 | 436 |
| C-H | Cc1[c]cc(C#N)cc1 + hydrogen atom ([H]) | 473 |
| C-H | Cc1c[c]c(C#N)cc1 + hydrogen atom ([H]) | 478 |
| C-C | Cc1cc[c]cc1 + [C]#N | 563 |